# Calculated enthalpies of isomers (gas phase, 298.15 K)

## C19H34O2 (±0.9 kcal/mol)

| isomer | relative enthalpy (kcal/mol) |
| --- | --- |
| C=COCC[C@H]1CCCC[C@@H]1COC1CCCCCCC1 | 29.1 |
| CO[C@H]1C[C@@H]2[C@H](CO)CCC[C@]23[C@H]1CCC[C@H]3C(C)(C)C | 9.8 |
| OC[C@H]1CCCCC[C@H]([C@H](O)C2C[C@@H]3CCCC[C@H]3C2)C1 | 0.0 |

## C13H11NO (±0.2 kcal/mol)

| isomer | relative enthalpy (kcal/mol) |
| --- | --- |
| C=C/C=C\C(=O)Cc1ccc(C#N)cc1 | 1.8 |
| C=C/C=C/C(=O)Cc1ccc(C#N)cc1 | 0.0 |

## C14H22BNO5 (±0.9 kcal/mol)

| isomer | relative enthalpy (kcal/mol) |
| --- | --- |
| CN(CCCO)c1cc2c(cc1B(O)O)[C@H](CCO)CO2 | 33.4 |
| CC(C)(C)[C@]1(C(=O)O)C[C@H]2C[C@@H](B(O)O)C[C@H](C#N)[C@H]2O1 | 0.0 |

## C15H12ClN (±0.3 kcal/mol)

| isomer | relative enthalpy (kcal/mol) |
| --- | --- |
| Clc1ccc(/C=C\C=N/c2ccccc2)cc1 | 5.3 |
| Clc1ccc(/C=C\C=N\c2ccccc2)cc1 | 3.0 |
| Clc1ccc(/C=C/C=N\c2ccccc2)cc1 | 2.4 |
| Clc1ccc(/C=C/C=N/c2ccccc2)cc1 | 0.0 |

## C7H9NO4 (±0.2 kcal/mol)

| isomer | relative enthalpy (kcal/mol) |
| --- | --- |
| CC(=O)[C@H]1C[C@@H](C(N)=O)OC1=O | 0.5 |
| CC(=O)[C@H]1C[C@H](C(N)=O)OC1=O | 0.0 |

## C8H9F3N4O3 (±0.8 kcal/mol)

| isomer | relative enthalpy (kcal/mol) |
| --- | --- |
| COc1nc(C(F)(F)F)ncc1C(=O)OCNN | 50.9 |
| CCOc1nnc(OC(F)(F)F)nc1NC(C)=O | 37.1 |
| NC(=O)n1nnc2c1C[C@](O)(OC(F)(F)F)CC2 | 17.4 |
| CC(=O)N[C@H](C(=O)Nc1nc[nH]c1O)C(F)(F)F | 0.0 |

## C10H15N5O (±0.7 kcal/mol)

| isomer | relative enthalpy (kcal/mol) |
| --- | --- |
| C(=N\[C@H]1CN[C@H]2CCCO[C@H]12)/c1cn[nH]n1 | 75.2 |
| Cc1cn([C@](C)(CCO)n2cccn2)nn1 | 68.2 |
| O=C(Nc1ncncn1)NC1CCCCC1 | 0.0 |

## C11H14OS (±0.2 kcal/mol)

| isomer | relative enthalpy (kcal/mol) |
| --- | --- |
| CS/C=C/[C@H](O)c1ccc(C)cc1 | 0.5 |
| CS/C=C\[C@H](O)c1ccc(C)cc1 | 0.0 |